Acidities (computed, gas phase, 298.15 K, ±0.6 kcal/mol)

O=C(O)c1ccc(C2CC2)cc1C1CC1:

ion formed: atom; deprotonation enthalpy (kcal/mol)
O=C([O-])c1ccc(C2CC2)cc1C1CC1: O; 341.0

CCc1cc(NC(C)=O)oc1C(C)=O:

CCc1cc([N-]C(C)=O)oc1C(C)=O: N; 332.9
[CH2-]C(=O)Nc1cc(CC)c(C(C)=O)o1: C; 356.6
[CH2-]C(=O)c1oc(NC(C)=O)cc1CC: C; 361.1